Computed bond lengths and angles of CN[C@]12CC[C@@H](/C=N/O)O[C@]1(C)SC[C@H](OC)C2 (gas phase, atoms numbered as in the SMILES, hydrogens last)

bond	length (Å)
C1-N2	1.453
N2-C3	1.462
C3-C4	1.533
C4-C5	1.524
C5-C6	1.525
C6-C7	1.506
C7=N8	1.271
N8-O9	1.405
C6-O10	1.432
O10-C11	1.418
C11-C12	1.530
C11-S13	1.835
S13-C14	1.808
C14-C15	1.529
C15-O16	1.417
O16-C17	1.410
C15-C18	1.527
C11-C3	1.551
C18-C3	1.540
C1-H19	1.088
C1-H20	1.091
C1-H21	1.095
N2-H22	1.010
C4-H23	1.090
C4-H24	1.091
C5-H25	1.087
C5-H26	1.089
C6-H27	1.092
C7-H28	1.088
O9-H29	0.960
C12-H30	1.087
C12-H31	1.086
C12-H32	1.088
C14-H33	1.089
C14-H34	1.090
C15-H35	1.100
C17-H36	1.092
C17-H37	1.095
C17-H38	1.086
C18-H39	1.092
C18-H40	1.091

angle	value (degrees)
C1-N2-C3	116.3
N2-C3-C4	107.7
N2-C3-C11	107.8
N2-C3-C18	113.8
C4-C3-C11	106.8
C4-C3-C18	110.7
C11-C3-C18	109.7
C3-C4-C5	109.4
C4-C5-C6	112.1
C5-C6-C7	114.4
C5-C6-O10	114.0
C7-C6-O10	109.5
C6-C7-N8	121.2
C7-N8-O9	110.5